Bonds broken and formed, calculated (gas phase, 298.15 K, bond dissociation enthalpies in kJ/mol, machine-learned potential, ±3 kJ/mol):

CC(C)c1cccc(S(=O)(=O)NCC(C)(C)C)c1 + Cl (hydrogen chloride) → CCl (chloromethane) + CC(C)CNS(=O)(=O)c1cccc(C(C)C)c1: ΔH 43.9 kJ/mol
  broken: C-C in CC(C)c1cccc(S(=O)(=O)NCC(C)(C)C)c1 368.4, Cl-H in Cl (hydrogen chloride) 431.1
  formed: C-Cl in CCl (chloromethane) 349.7, C-H in CC(C)CNS(=O)(=O)c1cccc(C(C)C)c1 405.9